## Calculated electron affinities of radicals (gas phase, 298.15 K, from a machine-learned potential, ±1.9 kJ/mol)

{"radical": "COC(=O)[C](N)SC", "anion": "COC(=O)[C-](N)SC", "electron_affinity_kj_per_mol": 126.5}
{"radical": "[C]#CCC(C)(C)Cl", "anion": "[C-]#CCC(C)(C)Cl", "electron_affinity_kj_per_mol": 312.5}
{"radical": "[C]#Cc1cscc1C=O", "anion": "[C-]#Cc1cscc1C=O", "electron_affinity_kj_per_mol": 340.7}